Computed positions (Å), displacements from the relaxed shape (Å), forces (kJ/mol/Å, ±0.9) and work on the way back, half of force times distance (kJ/mol), a distorted molecule. Atoms in the order of the SMILES, hydrogens last

CC(=O)O[C@@H]1C=C[C@H](Br)C=C1:

C1: at (-0.257, 3.312, -1.096); moved by (0.000, 0.000, 0.000); force (1.7, -3.0, 1.1); work (0.0)
C2: at (-0.786, 1.910, -1.078); moved by (0.000, 0.000, 0.000); force (-6.3, -4.3, -1.3); work (0.0)
O3: at (-1.911, 1.581, -1.358); moved by (0.000, 0.000, 0.000); force (4.1, 1.2, 0.3); work (0.0)
O4: at (0.168, 1.041, -0.688); moved by (0.000, 0.000, 0.000); force (14.5, -11.2, -0.6); work (0.0)
C5: at (-0.247, -0.348, -0.608); moved by (0.000, 0.000, 0.000); force (-120.1, 36.7, 80.4); work (0.0)
C6: at (-1.011, -0.583, 0.653); moved by (0.000, 0.000, 0.000); force (-39.1, 23.7, 6.1); work (0.0)
C7: at (-0.624, -1.451, 1.587); moved by (0.000, 0.000, 0.000); force (2.0, -1.9, -0.6); work (0.0)
C8: at (0.610, -2.268, 1.461); moved by (0.000, 0.000, 0.000); force (7.7, -29.2, 30.9); work (0.0)
Br9: at (1.791, -1.854, 3.001); moved by (0.000, 0.000, 0.000); force (-0.8, -0.4, 1.3); work (0.0)
C10: at (1.382, -2.035, 0.214); moved by (0.000, 0.000, 0.000); force (20.2, -174.1, 252.3); work (0.0)
C11: at (0.941, -1.174, -0.625); moved by (-0.059, -0.015, 0.089); force (248.1, 184.4, -557.4); work (33.5)
H12: at (-0.997, 3.970, -1.535); moved by (0.000, 0.000, 0.000); force (-1.6, 1.0, -1.2); work (0.0)
H13: at (-0.046, 3.623, -0.075); moved by (0.000, 0.000, 0.000); force (0.5, 0.2, 0.7); work (0.0)
H14: at (0.675, 3.354, -1.653); moved by (0.000, 0.000, 0.000); force (0.4, 0.1, -0.5); work (0.0)
H15: at (-0.897, -0.532, -1.466); moved by (0.000, 0.000, 0.000); force (10.1, -6.1, -2.1); work (0.0)
H16: at (-1.924, -0.015, 0.773); moved by (0.000, 0.000, 0.000); force (-2.2, -1.3, 6.0); work (0.0)
H17: at (-1.213, -1.594, 2.483); moved by (0.000, 0.000, 0.000); force (1.3, 0.7, -1.5); work (0.0)
H18: at (0.407, -3.325, 1.617); moved by (0.000, 0.000, 0.000); force (-2.8, 0.3, 2.9); work (0.0)
H19: at (2.289, -2.611, 0.088); moved by (0.000, 0.000, 0.000); force (-3.3, 13.3, -13.9); work (0.0)
H20: at (1.596, -1.012, -1.604); moved by (0.000, 0.000, 0.000); force (-134.2, -30.0, 197.1); work (0.0)

Sum of the work: 33.5 kJ/mol. Energy above the relaxed shape: 35.0 kJ/mol